Computed reaction energies (isolated molecules, 298.15 K, ±1.7 to 4 kJ/mol):

reaction: type; reaction enthalpy (kJ/mol); ΔG (kJ/mol)
CCC1CCC(CO)C1 → C=C1CCC(CC)C1 + O: loss of water; 25; -21
CCC1CCC(CO)C1 + C → CC + CC1CCC(CO)C1: exchange of groups with methane; 10; 8
CCC1CCC(CO)C1 + ClCl → OCC1CCC(CCCl)C1 + Cl: chlorination of a saturated carbon; -123; -117
CCC1CCC(CO)C1 + ClCl → CCC1(Cl)CCC(CO)C1 + Cl: chlorination of a saturated carbon; -145; -139
CCC1CCC(CO)C1 → CCC1CCC(C=O)C1 + [H][H]: loss of hydrogen from the alcohol; 67; 32
O=CC1C=C1 + C → C=O + CC1C=C1: exchange of groups with methane; 58; 53
O=CC1C=C1 + [H][H] → O=CC1CC1: hydrogenation of the C=C bond; -224; -187
O=CC1C=C1 + Cl → O=CC1CC1Cl: addition of hydrogen chloride to the C=C bond; -153; -108
O=CC1C=C1 + OO → O=C(O)C1C=C1 + O: oxidation of the C(=O)-H group with hydrogen peroxide; -366; -361
O=CC1C=C1 + O → O=CC1CC1O: addition of water to the C=C bond; -143; -92
O=CC1C=C1 + NO → ON=CC1C=C1 + O: oxime formation; -47; -42
O=CC1C=C1 + CN → CN=CC1C=C1 + O: imine formation with methylamine; -16; -11
O=CC1C=C1 + Br → O=CC1CC1Br: addition of hydrogen bromide to the C=C bond; -160; -115
C=CCS(=O)(=O)NCOC(C)=O + ClCl → C=CCS(=O)(=O)NC(Cl)OC(C)=O + Cl: chlorination of a saturated carbon; -115; -111
C=CCS(=O)(=O)NCOC(C)=O + Cl → CC(=O)OCNS(=O)(=O)CC(C)Cl: addition of hydrogen chloride to the C=C bond; -70; -22
C=CCS(=O)(=O)NCOC(C)=O + O → CC(=O)OCNS(=O)(=O)CC(C)O: addition of water to the C=C bond; -51; 2
C=CCS(=O)(=O)NCOC(C)=O + C → C=C + CCS(=O)(=O)NCOC(C)=O: exchange of groups with methane; 18; 14
C=CCS(=O)(=O)NCOC(C)=O + Br → CC(=O)OCNS(=O)(=O)CCCBr: addition of hydrogen bromide to the C=C bond; -81; -32
C=CCS(=O)(=O)NCOC(C)=O + [H][H] → CCCS(=O)(=O)NCOC(C)=O: hydrogenation of the C=C bond; -129; -92
C=CCS(=O)(=O)NCOC(C)=O + Cl → CC(=O)OCNS(=O)(=O)CCCCl: addition of hydrogen chloride to the C=C bond; -67; -16
C=CCS(=O)(=O)NCOC(C)=O + ClCl → C=CC(Cl)S(=O)(=O)NCOC(C)=O + Cl: chlorination of a saturated carbon; -104; -101
N#Cc1ccc(CC(C=O)C(=O)O)cc1 + [H][H] → N#Cc1ccc(CC(CO)C(=O)O)cc1: hydrogenation of the C=O bond; -89; -50
N#Cc1ccc(CC(C=O)C(=O)O)cc1 + O → NC(=O)c1ccc(CC(C=O)C(=O)O)cc1: addition of water to the C≡N bond; -71; -22
N#Cc1ccc(CC(C=O)C(=O)O)cc1 + C → C#N + Cc1ccc(CC(C=O)C(=O)O)cc1: exchange of groups with methane; 41; 39
N#Cc1ccc(CC(C=O)C(=O)O)cc1 + OO → N#Cc1ccc(CC(C(=O)O)C(=O)O)cc1 + O: oxidation of the C(=O)-H group with hydrogen peroxide; -365; -356
N#Cc1ccc(CC(C=O)C(=O)O)cc1 + ClCl → N#Cc1ccc(C(Cl)C(C=O)C(=O)O)cc1 + Cl: chlorination of a saturated carbon; -107; -100
N#Cc1ccc(CC(C=O)C(=O)O)cc1 → N#Cc1ccc(CCC=O)cc1 + O=C=O: loss of carbon dioxide; -35; -80
N#Cc1ccc(CC(C=O)C(=O)O)cc1 + O[N+](=O)[O-] → N#Cc1ccc(CC(C=O)C(=O)O)cc1[N+](=O)[O-] + O: nitration of the aromatic ring with nitric acid; -95; -88
N#Cc1ccc(CC(C=O)C(=O)O)cc1 + ClCl → N#Cc1ccc(CC(C=O)C(=O)O)c(Cl)c1 + Cl: chlorination of the aromatic ring; -122; -119
C#CC1CC(N(C)C)CO1 + ClCl → C#CC1CC(N(C)C)C(Cl)O1 + Cl: chlorination of a saturated carbon; -139; -136
C#CC1CC(N(C)C)CO1 + C → C#C + CC1CC(N(C)C)CO1: exchange of groups with methane; 12; 13
C#CC1CC(N(C)C)CO1 + [H][H] → C=CC1CC(N(C)C)CO1: hydrogenation of the C#C bond to C=C; -179; -143
C#CC1CC(N(C)C)CO1 + ClCl → C#CC1(Cl)CC(N(C)C)CO1 + Cl: chlorination of a saturated carbon; -134; -131
O=C(O)C1CCCC(F)C1 + ClCl → O=C(O)C1CCCC(F)C1Cl + Cl: chlorination of a saturated carbon; -119; -116
O=C(O)C1CCCC(F)C1 → FC1CCCCC1 + O=C=O: loss of carbon dioxide; -22; -67
O=C(O)C1CCCC(F)C1 + C → CC1CCCC(F)C1 + O=CO: exchange of groups with methane; 37; 30
O=C(O)C1CCCC(F)C1 + ClCl → O=C(O)C1(Cl)CCCC(F)C1 + Cl: chlorination of a saturated carbon; -116; -110
O=C(O)C1CCCC(F)C1 + CN → CNC(=O)C1CCCC(F)C1 + O: condensation of the acid with methylamine; -29; -27
O=C(O)C1CCCC(F)C1 + CO → COC(=O)C1CCCC(F)C1 + O: esterification with methanol; -21; -16